Electron affinities of radicals (calculated, gas phase, 298.15 K, machine-learned potential, ±0.5 kcal/mol):

radical	anion	electron affinity (kcal/mol)
C#CC1CCCC1[NH]	C#CC1CCCC1[NH-]	24.5
NC(=O)[CH]NC(=O)OCO	NC(=O)[CH-]NC(=O)OCO	38.8
[CH2]C(=O)NCNOC(C)=O	[CH2-]C(=O)NCNOC(C)=O	43.4
CC(=O)NC[N]OC(C)=O	CC(=O)NC[N-]OC(C)=O	44.5
[CH2]C(=O)OC1C=CCCC1CC=C	C=CCC1CCC=CC1OC([CH2-])=O	45.3
CC(=O)OCC(C)OC(=O)[CH]Oc1ccccc1	CC(=O)OCC(C)OC(=O)[CH-]Oc1ccccc1	45.7
[CH2]C(=O)OCC(C)OC(=O)COc1ccccc1	[CH2-]C(=O)OCC(C)OC(=O)COc1ccccc1	47.0
[CH2]C(=O)ONCNC(C)=O	[CH2-]C(=O)ONCNC(C)=O	53.2
CC(=O)[N]CNOC(C)=O	CC(=O)[N-]CNOC(C)=O	70.0
[C]#CC1CCCC1N	[C-]#CC1CCCC1N	71.6
NC(=O)C[N]C(=O)OCO	NC(=O)C[N-]C(=O)OCO	81.2
[NH]C(=O)CNC(=O)OCO	[NH-]C(=O)CNC(=O)OCO	81.4
NS(=O)(=O)C(=NOC(O)(B(O)O)C1=CC=N[N]1)c1ccccn1	NS(=O)(=O)C(=NOC(O)(B(O)O)c1ccn[n-]1)c1ccccn1	84.7
[NH]S(=O)(=O)C(=NOC(O)(B(O)O)c1ccn[nH]1)c1ccccn1	[NH-]S(=O)(=O)C(=NOC(O)(B(O)O)c1ccn[nH]1)c1ccccn1	94.5
NS(=O)(=O)C(=NOC(O)(B([O])O)c1ccn[nH]1)c1ccccn1	NS(=O)(=O)C(=NOC(O)(B([O-])O)c1ccn[nH]1)c1ccccn1	106.3